**Vibrations, calculated (gas phase, harmonic)**

C#C[C@@H](NC(=O)[C@H]1N[C@H]1O)Oc1cc(OCC)c2c(c1)nnn2C, C15H17N5O4:

Frequencies (harmonic, cm-1): 15, 20, 26, 48, 53, 59, 87, 93, 102, 108, 122, 157, 170, 178, 201, 211, 220, 238, 270, 281, 299, 321, 357, 391, 398, 434, 448, 462, 481, 497, 516, 533, 537, 565, 596, 615, 645, 670, 671, 678, 682, 704, 726, 743, 776, 799, 822, 827, 858, 866, 871, 885, 900, 932, 947, 989, 1011, 1027, 1043, 1054, 1065, 1085, 1118, 1146, 1150, 1158, 1159, 1169, 1173, 1189, 1205, 1244, 1256, 1265, 1276, 1307, 1327, 1349, 1355, 1364, 1382, 1403, 1404, 1418, 1424, 1444, 1453, 1474, 1480, 1493, 1494, 1509, 1518, 1530, 1539, 1553, 1645, 1677, 1753, 2187, 3051, 3056, 3068, 3090, 3116, 3130, 3144, 3147, 3176, 3186, 3195, 3207, 3232, 3461, 3548, 3560, 3743
Zero-point energy: 200.8 kcal/mol
Entropy at 298.15 K (vibrations below 60 cm^-1 counted as 60): 666.6 J/(mol K)
Rotational constants (GHz): 0.390, 0.147, 0.122

C=C[C@@]1(O)CC[C@@H](C)CC[C@@H]1OC(=O)c1ccccc1, C17H22O3:

Frequencies (harmonic, cm-1): 19, 30, 48, 58, 71, 106, 112, 160, 162, 207, 224, 235, 242, 284, 296, 301, 326, 346, 374, 398, 409, 410, 415, 435, 444, 474, 522, 543, 575, 614, 624, 680, 698, 699, 720, 746, 782, 818, 847, 867, 877, 893, 920, 934, 954, 957, 966, 996, 1000, 1012, 1014, 1019, 1032, 1046, 1048, 1061, 1070, 1078, 1098, 1112, 1123, 1142, 1154, 1175, 1187, 1194, 1210, 1218, 1243, 1286, 1303, 1311, 1321, 1332, 1337, 1348, 1351, 1359, 1367, 1386, 1396, 1405, 1411, 1417, 1427, 1468, 1485, 1488, 1491, 1502, 1505, 1507, 1509, 1530, 1633, 1652, 1687, 1769, 2999, 3012, 3020, 3027, 3044, 3047, 3065, 3070, 3090, 3095, 3101, 3109, 3122, 3144, 3154, 3185, 3196, 3205, 3215, 3218, 3236, 3810
Zero-point energy: 226.2 kcal/mol
Entropy at 298.15 K (vibrations below 60 cm^-1 counted as 60): 583.4 J/(mol K)
Rotational constants (GHz): 0.730, 0.179, 0.168

CC(=O)[C@@H]1[C@H]2C[C@@H](N)C[C@@H]2[C@H](B(O)O)[C@H](F)CC[C@H]1OC(F)(F)F, C14H22BF4NO4:

Frequencies (harmonic, cm-1): 25, 34, 37, 44, 58, 71, 73, 98, 109, 113, 144, 156, 166, 167, 190, 222, 229, 240, 264, 282, 286, 304, 308, 320, 344, 384, 415, 437, 461, 463, 470, 484, 540, 563, 573, 595, 601, 625, 634, 654, 664, 675, 695, 715, 718, 769, 798, 846, 850, 858, 868, 900, 908, 929, 940, 957, 970, 979, 999, 1021, 1036, 1042, 1048, 1062, 1064, 1076, 1094, 1106, 1115, 1142, 1164, 1172, 1173, 1178, 1182, 1194, 1220, 1242, 1264, 1267, 1269, 1292, 1307, 1316, 1318, 1329, 1339, 1342, 1350, 1359, 1366, 1372, 1382, 1394, 1395, 1404, 1412, 1422, 1425, 1441, 1445, 1451, 1471, 1484, 1488, 1492, 1496, 1504, 1657, 1771, 2997, 3012, 3018, 3037, 3045, 3047, 3050, 3055, 3061, 3067, 3090, 3092, 3103, 3106, 3111, 3115, 3120, 3163, 3487, 3577, 3835, 3842
Zero-point energy: 235.3 kcal/mol
Entropy at 298.15 K (vibrations below 60 cm^-1 counted as 60): 676.5 J/(mol K)
Rotational constants (GHz): 0.330, 0.169, 0.156

CC(=O)N/C=N\OC(=O)COC(C)=O, C7H10N2O5:

Frequencies (harmonic, cm-1): 30, 48, 55, 57, 70, 78, 91, 128, 148, 187, 223, 276, 284, 316, 373, 426, 497, 519, 576, 596, 604, 626, 653, 693, 716, 751, 868, 874, 933, 1001, 1007, 1012, 1017, 1053, 1062, 1076, 1106, 1225, 1249, 1273, 1299, 1309, 1319, 1390, 1409, 1419, 1473, 1479, 1480, 1487, 1496, 1521, 1705, 1774, 1796, 1823, 3058, 3068, 3099, 3136, 3145, 3162, 3170, 3186, 3228, 3542
Zero-point energy: 114.0 kcal/mol
Entropy at 298.15 K (vibrations below 60 cm^-1 counted as 60): 523.6 J/(mol K)
Rotational constants (GHz): 0.945, 0.500, 0.385

c1c[nH]c(-c2ccco2)c1, C8H7NO:

Frequencies (harmonic, cm-1): 47, 119, 142, 312, 396, 454, 520, 600, 626, 649, 689, 724, 733, 803, 806, 875, 878, 883, 897, 905, 959, 1027, 1050, 1075, 1103, 1132, 1149, 1192, 1250, 1293, 1316, 1407, 1440, 1470, 1499, 1546, 1591, 1672, 3250, 3260, 3262, 3271, 3280, 3296, 3681
Zero-point energy: 83.7 kcal/mol
Entropy at 298.15 K (vibrations below 60 cm^-1 counted as 60): 366.9 J/(mol K)
Rotational constants (GHz): 4.610, 0.877, 0.737